**Geometry, calculated (gas phase, Å, at the energy minimum)**

36
C15H19NO
H -4.1393 -3.4540 1.8655
C -1.6622 -3.5240 -0.4463
H -0.1784 2.3431 1.6971
C -0.8351 -0.2653 1.3226
H 3.3457 -0.5438 0.3619
H 2.0657 -0.9521 -0.7962
H -1.6752 0.3947 -1.2186
H -1.0633 2.3600 -2.3968
H -0.1593 -2.0162 -0.6882
C 0.1181 2.0407 0.7030
C -1.5148 -1.5303 0.9070
H 3.9533 2.1425 -0.8954
H 3.7608 1.8654 0.8476
C -2.6272 -1.9530 1.6364
H -1.2748 -4.1428 -1.2431
H -0.0973 -0.1461 -1.7629
C 3.2260 2.0937 -0.0863
N 2.2177 1.0924 -0.3995
H 3.5559 -0.1874 -1.3656
C -1.0355 -2.3222 -0.1355
H 2.7534 3.0680 0.0186
H -2.9717 -1.3414 2.4582
C -0.6064 0.6096 -1.1652
H -3.2798 -4.8550 0.0162
C 1.2268 1.0528 0.6305
C 2.8307 -0.2160 -0.5538
C -0.1902 0.6015 0.2980
C -2.7857 -3.9269 0.2665
C -0.2967 2.0197 -1.7016
O -0.8112 0.0426 2.5023
H 0.6535 2.0036 -2.2255
C -0.1957 2.9375 -0.4727
H 0.5448 3.7250 -0.6166
H 1.5670 0.6959 1.6056
C -3.2691 -3.1387 1.3076
H -1.1508 3.4264 -0.2748

Structure: CN(C)[C@H]1[C@H]2CCC[C@]21C(=O)c1ccccc1